Isomers, computed (gas phase, 298.15 K)

C11H13FO2 (±0.6 kcal/mol)

| isomer | relative enthalpy (kcal/mol) |
| --- | --- |
| OC[C@H](Cc1ccc(F)cc1)[C@H]1CO1 | 35.7 |
| COc1ccc(C/C(O)=C/CF)cc1 | 27.0 |
| COC[C@H](C=O)Cc1ccc(F)cc1 | 23.9 |
| C=CC[C@](O)(OC)c1ccc(F)cc1 | 23.4 |
| COc1ccc(C[C@H](C=O)CF)cc1 | 22.9 |
| O=CC[C@H](CO)Cc1ccc(F)cc1 | 13.8 |
| C[C@H](O)CC(=O)Cc1ccc(F)cc1 | 3.7 |
| C[C@H](Cc1ccccc1)OC(=O)CF | 0.0 |

C10H16F2N6O (±0.8 kcal/mol)

| isomer | relative enthalpy (kcal/mol) |
| --- | --- |
| C=C(C[C@H]1NNC[C@]1(CO)C(F)F)c1n[nH]c(N)n1 | 23.1 |
| O=C(Nc1nnnn1C(F)F)NC1CCCCCC1 | 0.0 |

C5H5FO (±0.17 kcal/mol)

| isomer | relative enthalpy (kcal/mol) |
| --- | --- |
| C=C/C=C(/F)C=O | 1.7 |
| C=C/C=C(\F)C=O | 0.0 |